Reaction enthalpies from bond strengths (computed, isolated molecules, 298.15 K, bond dissociation enthalpies in kJ/mol, ±2 kJ/mol)

NCC#CCC=O + ClCl → NCC#CC(Cl)C=O + Cl; broken C-H in NCC#CCC=O 343, Cl-Cl in ClCl 242; formed C-Cl in NCC#CC(Cl)C=O 258, H-Cl in Cl 431; ΔH 585 - 689 = -104 kJ/mol